## Calculated vibrations (isolated molecules, harmonic)

### propyne, C#CC, C3H4

Vibrational wavenumbers, cm⁻¹: 328, 328, 646, 647, 942, 1059, 1059, 1419, 1492, 1493, 2184, 3054, 3129, 3131, 3468
Zero-point energy: 145.8 kJ/mol
Entropy at 298.15 K (vibrations below 60 cm^-1 counted as 60): 248.0 J/(mol K)
Rotational constants (GHz): 161.200, 8.574, 8.574

### ethynylacetylene, C#CC#C, C4H2

Vibrational wavenumbers, cm⁻¹: 221, 222, 489, 489, 638, 638, 640, 640, 896, 2060, 2236, 3464, 3465
Zero-point energy: 96.3 kJ/mol
Entropy at 298.15 K (vibrations below 60 cm^-1 counted as 60): 249.6 J/(mol K)
Rotational constants (GHz): 4.393, 4.393

### trifluoromethylacetylene, C#CC(F)(F)F, C3HF3

Vibrational wavenumbers, cm⁻¹: 170, 171, 455, 455, 544, 618, 618, 698, 699, 820, 1204, 1205, 1272, 2206, 3462
Zero-point energy: 87.3 kJ/mol
Entropy at 298.15 K (vibrations below 60 cm^-1 counted as 60): 303.0 J/(mol K)
Rotational constants (GHz): 5.744, 2.888, 2.888

### difluoromethylacetylene, C#CC(F)F, C3H2F2

Vibrational wavenumbers, cm⁻¹: 172, 221, 477, 544, 644, 684, 695, 969, 1112, 1146, 1382, 1411, 2196, 3113, 3463
Zero-point energy: 109.0 kJ/mol
Entropy at 298.15 K (vibrations below 60 cm^-1 counted as 60): 298.1 J/(mol K)
Rotational constants (GHz): 10.020, 3.968, 3.018

### (2-oxopropyl)acetylene, C#CCC(C)=O, C5H6O

Vibrational wavenumbers, cm⁻¹: 42, 132, 155, 317, 342, 443, 498, 565, 649, 661, 780, 853, 977, 1021, 1055, 1209, 1258, 1307, 1399, 1455, 1470, 1482, 1782, 2180, 3039, 3050, 3118, 3120, 3171, 3463
Zero-point energy: 245.2 kJ/mol
Entropy at 298.15 K (vibrations below 60 cm^-1 counted as 60): 342.5 J/(mol K)
Rotational constants (GHz): 7.688, 2.330, 1.912

### hydroxymethylacetylene, C#CCO, C3H4O

Vibrational wavenumbers, cm⁻¹: 190, 264, 326, 558, 642, 680, 918, 1001, 1079, 1229, 1361, 1427, 1510, 2176, 3036, 3114, 3465, 3845
Zero-point energy: 160.4 kJ/mol
Entropy at 298.15 K (vibrations below 60 cm^-1 counted as 60): 286.5 J/(mol K)
Rotational constants (GHz): 32.716, 4.709, 4.254